Isomers of C9H10N4OS2 (computed, isolated molecules, 298.15 K, ±0.7 kcal/mol)

isomer: ΔH relative to the lowest isomer listed (kcal/mol)
- O=C(NCNc1cccs1)Nc1ccns1: 0.0
- CSc1c([C@@H](O)c2ncncn2)nsc1C: 6.9
- c1nc2cc(S[C@@H]3CCSCN3)nnc2o1: 36.0